Relaxed molecules, calculated positions (Å). Atoms in the order of the SMILES, hydrogens last

# N#C[C@@](N)(CO)CCF

N1: at (2.645, 0.229, 1.084)
C2: at (1.603, 0.297, 0.585)
C3: at (0.272, 0.399, -0.054)
N4: at (-0.655, 1.237, 0.702)
C5: at (0.457, 1.079, -1.421)
O6: at (-0.776, 1.206, -2.077)
C7: at (-0.315, -1.006, -0.235)
C8: at (-0.352, -1.855, 1.014)
F9: at (-1.216, -1.296, 1.958)
H10: at (-0.194, 2.083, 1.014)
H11: at (-1.002, 0.749, 1.517)
H12: at (1.111, 0.481, -2.054)
H13: at (0.930, 2.054, -1.260)
H14: at (-1.384, 1.567, -1.421)
H15: at (-1.316, -0.898, -0.646)
H16: at (0.290, -1.538, -0.973)
H17: at (0.628, -1.933, 1.483)
H18: at (-0.727, -2.851, 0.785)

Bonds of each atom but hydrogen, with their lengths:
N1: C2 1.157
C2: N1 1.157, C3 1.480
C3: C2 1.480, N4 1.461, C5 1.538, C7 1.533
N4: C3 1.461, H10 1.013, H11 1.011
C5: C3 1.538, O6 1.402, H12 1.089, H13 1.096
O6: C5 1.402, H14 0.965
C7: C3 1.533, C8 1.511, H15 1.087, H16 1.093
C8: C7 1.511, F9 1.396, H17 1.089, H18 1.089
F9: C8 1.396

# CC(=O)C(=O)CCC(=O)C#N

C1: at (-2.178, 1.826, -1.439)
C2: at (-0.824, 1.801, -0.804)
O3: at (-0.191, 2.784, -0.493)
C4: at (-0.209, 0.418, -0.553)
O5: at (-0.761, -0.573, -0.973)
C6: at (1.097, 0.388, 0.198)
C7: at (1.518, -1.033, 0.504)
C8: at (0.585, -1.693, 1.480)
O9: at (-0.293, -1.134, 2.085)
C10: at (0.829, -3.136, 1.694)
N11: at (1.053, -4.262, 1.839)
H12: at (-2.153, 1.288, -2.385)
H13: at (-2.888, 1.299, -0.801)
H14: at (-2.491, 2.853, -1.588)
H15: at (0.988, 0.984, 1.103)
H16: at (1.846, 0.898, -0.409)
H17: at (1.550, -1.648, -0.396)
H18: at (2.520, -1.066, 0.941)

Bonds of each atom but hydrogen, with their lengths:
C1: C2 1.496, H12 1.089, H13 1.090, H14 1.084
C2: C1 1.496, O3 1.210, C4 1.534
O3: C2 1.210
C4: C2 1.534, O5 1.210, C6 1.507
O5: C4 1.210
C6: C4 1.507, C7 1.513, H15 1.089, H16 1.091
C7: C6 1.513, C8 1.503, H17 1.091, H18 1.094
C8: C7 1.503, O9 1.204, C10 1.479
O9: C8 1.204
C10: C8 1.479, N11 1.157
N11: C10 1.157

# C=C[C@@H](S)N/C=C\c1ccc(OC)cc1

C1: at (-2.207, 2.872, 1.838)
C2: at (-2.883, 1.835, 2.327)
C3: at (-2.313, 0.461, 2.513)
S4: at (-3.551, -0.700, 1.771)
N5: at (-0.992, 0.328, 1.967)
C6: at (-0.273, -0.798, 2.358)
C7: at (0.625, -1.479, 1.625)
C8: at (1.010, -1.197, 0.238)
C9: at (1.134, 0.096, -0.267)
C10: at (1.490, 0.336, -1.595)
C11: at (1.735, -0.736, -2.444)
O12: at (2.080, -0.623, -3.754)
C13: at (2.190, 0.687, -4.272)
C14: at (1.639, -2.041, -1.952)
C15: at (1.288, -2.261, -0.635)
H16: at (-2.682, 3.835, 1.727)
H17: at (-1.168, 2.785, 1.555)
H18: at (-3.919, 1.947, 2.618)
H19: at (-2.263, 0.226, 3.576)
H20: at (-2.870, -1.812, 2.075)
H21: at (-0.982, 0.475, 0.965)
H22: at (-0.471, -1.110, 3.376)
H23: at (1.086, -2.335, 2.098)
H24: at (0.993, 0.944, 0.391)
H25: at (1.581, 1.354, -1.941)
H26: at (2.972, 1.251, -3.760)
H27: at (1.244, 1.225, -4.191)
H28: at (2.452, 0.574, -5.320)
H29: at (1.842, -2.863, -2.623)
H30: at (1.214, -3.276, -0.268)

Bonds of each atom but hydrogen, with their lengths:
C1: C2 1.331, H16 1.079, H17 1.080
C2: C1 1.331, C3 1.499, H18 1.082
C3: C2 1.499, S4 1.852, N5 1.436, H19 1.090
S4: C3 1.852, H20 1.339
N5: C3 1.436, C6 1.392, H21 1.013
C6: N5 1.392, C7 1.344, H22 1.083
C7: C6 1.344, C8 1.467, H23 1.081
C8: C7 1.467, C9 1.394, C15 1.404
C9: C8 1.394, C10 1.396, H24 1.083
C10: C9 1.396, C11 1.389, H25 1.079
C11: C10 1.389, O12 1.359, C14 1.398
O12: C11 1.359, C13 1.413
C13: O12 1.413, H26 1.092, H27 1.091, H28 1.086
C14: C11 1.398, C15 1.381, H29 1.080
C15: C8 1.404, C14 1.381, H30 1.082

C3 [C@@H]: H19, S4, N5 clockwise seen from C2
C6=C7 Z: N5 and C8 on the same side